# Electron affinities of radicals (computed, isolated molecules, 298.15 K, from a machine-learned potential, ±0.02 eV)

| radical | anion | electron affinity (eV) |
| --- | --- | --- |
| CC(=O)N1C[C](S(C)(=O)=O)CC1=O | CC(=O)N1C[C-](S(C)(=O)=O)CC1=O | 2.435 |
| [CH2]C(=O)N1CC(S(C)(=O)=O)CC1=O | [CH2-]C(=O)N1CC(S(C)(=O)=O)CC1=O | 2.571 |
| [CH2]S(=O)(=O)C1CC(=O)N(C(C)=O)C1 | [CH2-]S(=O)(=O)C1CC(=O)N(C(C)=O)C1 | 2.851 |
| CC(=O)N1CC(S(C)(=O)=O)[CH]C1=O | CC(=O)N1CC(S(C)(=O)=O)[CH-]C1=O | 2.993 |